Molecules relaxed and distorted, calculated positions (Å). Atoms in the order of the SMILES, hydrogens last

**C#CCc1ccccc1**

Relaxed:
17
positions
C -2.681 2.152 0.725
C -2.297 1.042 0.456
C -1.820 -0.303 0.130
C -0.318 -0.357 -0.039
C 0.507 -0.614 1.053
C 1.888 -0.652 0.901
C 2.458 -0.431 -0.348
C 1.640 -0.171 -1.442
C 0.260 -0.134 -1.286
H -3.018 3.130 0.961
H -2.305 -0.637 -0.788
H -2.126 -0.989 0.921
H 0.065 -0.785 2.026
H 2.518 -0.856 1.755
H 3.531 -0.465 -0.469
H 2.076 -0.002 -2.417
H -0.376 0.070 -2.139

1.105 eV higher:
17
positions
C -2.681 2.152 0.725
C -2.297 1.042 0.456
C -1.820 -0.303 0.130
C -0.248 -0.329 -0.189
C 0.507 -0.614 1.053
C 1.888 -0.652 0.901
C 2.458 -0.431 -0.348
C 1.640 -0.171 -1.442
C 0.260 -0.134 -1.286
H -3.018 3.130 0.961
H -2.305 -0.637 -0.788
H -2.126 -0.989 0.921
H 0.065 -0.785 2.026
H 2.518 -0.856 1.755
H 3.531 -0.465 -0.469
H 2.076 -0.002 -2.417
H -0.376 0.070 -2.139

**C=CC/C(=N\C)C1CC1**

Relaxed:
22
positions
C -2.330 0.852 0.212
C -2.184 -0.434 0.525
C -0.870 -1.165 0.598
C 0.295 -0.329 0.124
N 1.067 0.357 0.871
C 0.835 0.358 2.307
C 0.515 -0.311 -1.346
C 1.936 -0.334 -1.862
C 1.127 0.913 -1.978
H -3.310 1.306 0.183
H -1.481 1.480 -0.023
H -3.062 -1.027 0.753
H -0.707 -1.509 1.621
H -0.932 -2.062 -0.023
H 1.414 1.161 2.753
H -0.216 0.508 2.564
H 1.169 -0.580 2.755
H -0.224 -0.843 -1.928
H 2.700 -0.350 -1.101
H 2.135 -0.904 -2.756
H 0.764 1.202 -2.952
H 1.364 1.713 -1.292

0.379 eV higher:
22
positions
C -2.340 0.878 0.227
C -2.163 -0.444 0.492
C -0.876 -1.177 0.597
C 0.286 -0.359 0.132
N 1.093 0.332 0.899
C 0.817 0.359 2.290
C 0.506 -0.302 -1.379
C 1.939 -0.330 -1.855
C 1.122 0.900 -1.946
H -3.332 1.336 0.193
H -1.495 1.498 -0.003
H -3.052 -1.052 0.765
H -0.714 -1.527 1.600
H -0.921 -2.061 0.022
H 1.414 1.170 2.757
H -0.219 0.450 2.561
H 1.146 -0.568 2.755
H -0.221 -0.822 -1.902
H 2.700 -0.364 -1.099
H 2.090 -0.890 -2.754
H 0.740 1.191 -2.987
H 1.355 1.703 -1.274

**C=C([SiH3])/C=C\CC#N**

2.549 eV higher:
17
positions
C -1.141 1.239 0.010
C -0.073 0.808 0.715
Si 1.301 1.768 1.377
C 0.077 -0.786 0.994
C 0.170 -1.663 0.020
C 0.049 -1.446 -1.610
C -1.505 -1.606 -1.980
N -2.510 -1.812 -2.301
H -1.165 2.296 -0.021
H -1.944 0.658 -0.304
H 1.042 3.159 1.180
H 2.749 1.476 0.834
H 1.401 1.762 2.832
H 0.342 -1.154 1.969
H 0.238 -2.684 0.253
H 0.625 -1.959 -2.146
H 0.043 -0.290 -1.715

Relaxed:
17
positions
C -1.043 1.258 0.066
C 0.015 0.742 0.713
Si 1.322 1.867 1.430
C 0.172 -0.712 0.899
C 0.127 -1.645 -0.060
C -0.064 -1.366 -1.526
C -1.429 -1.665 -1.966
N -2.515 -1.892 -2.293
H -1.154 2.326 -0.066
H -1.837 0.630 -0.321
H 0.923 3.269 1.207
H 2.625 1.607 0.785
H 1.466 1.606 2.876
H 0.383 -1.048 1.909
H 0.254 -2.683 0.216
H 0.619 -1.976 -2.118
H 0.138 -0.319 -1.748